Computed positions (Å), molecules relaxed and distorted. Atoms in the order of the SMILES, hydrogens last

## C=CCC(O)(O)CO

191.9 kcal/mol higher:
18
positions
C -0.453 -0.711 -2.922
C -0.653 0.371 -1.623
C 0.144 0.760 -0.815
C 0.003 0.476 0.610
O -1.013 1.064 1.035
O 1.005 0.991 1.459
C 0.222 -1.139 1.191
O -0.211 -1.081 2.486
H 0.572 -0.936 -2.936
H -1.392 -1.092 -3.233
H -1.534 0.418 -1.433
H 0.285 1.842 -0.644
H 1.149 0.465 -0.973
H -1.143 0.602 1.996
H 0.962 1.817 1.583
H -0.601 -1.599 0.533
H 1.204 -1.525 0.801
H 0.436 -0.771 2.983

Relaxed:
18
positions
C -0.437 -0.606 -2.647
C -0.695 0.211 -1.627
C 0.359 0.786 -0.733
C 0.168 0.442 0.736
O -1.051 0.994 1.149
O 1.232 0.969 1.513
C 0.194 -1.051 1.019
O -0.098 -1.279 2.386
H 0.575 -0.901 -2.889
H -1.229 -0.994 -3.270
H -1.717 0.492 -1.404
H 0.349 1.877 -0.801
H 1.349 0.445 -1.039
H -1.286 0.543 1.969
H 1.093 1.919 1.567
H -0.578 -1.548 0.441
H 1.170 -1.456 0.742
H 0.600 -0.847 2.889

## O=Cc1cc(-c2ccco2)n[nH]1

Relaxed:
18
positions
O 2.695 2.112 -3.177
C 1.603 1.617 -2.996
C 1.202 1.041 -1.719
C 0.031 0.438 -1.297
C 0.278 0.096 0.046
C -0.611 -0.563 0.978
C -0.487 -0.944 2.277
C -1.732 -1.551 2.630
C -2.511 -1.491 1.523
O -1.844 -0.890 0.501
N 1.510 0.462 0.424
N 2.042 1.027 -0.659
H 0.847 1.577 -3.795
H -0.864 0.269 -1.867
H 0.384 -0.804 2.890
H -2.008 -1.974 3.579
H -3.512 -1.812 1.304
H 2.978 1.391 -0.641

68.4 kcal/mol higher:
18
positions
O 2.721 2.050 -3.149
C 1.660 1.527 -3.063
C 1.225 0.995 -1.592
C -0.016 0.448 -1.439
C 0.196 0.058 -0.107
C -0.560 -0.615 0.998
C -0.471 -0.922 2.266
C -1.793 -1.609 2.669
C -2.446 -1.617 1.447
O -1.862 -0.936 0.519
N 1.495 0.447 0.329
N 2.025 1.054 -0.583
H 0.919 1.573 -3.845
H -0.919 0.363 -1.847
H 0.399 -0.836 2.874
H -1.986 -2.008 3.577
H -3.458 -1.796 1.268
H 2.946 1.338 -0.630

## C#CC[C@H]1CC[C@H](Oc2ccccc2)C1=O

55.2 kcal/mol higher:
30
positions
C 3.474 1.360 0.047
C 2.811 1.704 -0.963
C 1.981 2.045 -2.024
C 0.884 1.056 -2.305
C 1.308 -0.272 -2.587
C 0.211 -1.243 -1.927
C -0.032 -0.583 -0.758
O -1.367 -0.920 -0.229
C -1.609 -0.810 1.152
C -2.695 -1.529 1.555
C -2.988 -1.469 2.950
C -2.259 -0.731 3.844
C -1.209 0.060 3.347
C -0.825 -0.063 2.035
C 0.027 0.854 -1.087
O -0.556 1.878 -0.605
H 4.078 1.101 0.848
H 2.658 2.270 -2.932
H 1.504 2.999 -1.878
H 0.312 1.398 -3.139
H 1.577 -0.577 -3.608
H 2.336 -0.570 -2.072
H -0.524 -1.314 -2.648
H 0.579 -2.307 -1.863
H 0.606 -0.736 0.069
H -3.283 -2.099 0.968
H -3.895 -2.094 3.270
H -2.537 -0.640 4.820
H -0.554 0.578 3.999
H 0.017 0.507 1.673

Relaxed:
30
positions
C 3.493 1.387 0.055
C 2.840 1.732 -0.897
C 2.001 2.101 -2.038
C 0.909 1.062 -2.296
C 1.382 -0.369 -2.579
C 0.273 -1.259 -2.004
C -0.083 -0.556 -0.704
O -1.331 -0.972 -0.216
C -1.587 -0.834 1.121
C -2.699 -1.533 1.589
C -3.044 -1.465 2.929
C -2.282 -0.708 3.816
C -1.179 -0.013 3.340
C -0.825 -0.063 1.993
C -0.015 0.922 -1.090
O -0.616 1.821 -0.561
H 4.083 1.106 0.893
H 2.624 2.215 -2.926
H 1.530 3.064 -1.838
H 0.282 1.420 -3.117
H 1.558 -0.548 -3.637
H 2.316 -0.556 -2.046
H -0.604 -1.256 -2.653
H 0.581 -2.290 -1.848
H 0.710 -0.737 0.034
H -3.275 -2.121 0.888
H -3.907 -2.009 3.284
H -2.550 -0.656 4.860
H -0.588 0.592 4.013
H 0.004 0.527 1.636

## O=C(/C=C\[C@H](O)CCO)Oc1ccccc1

Relaxed:
30
positions
O 0.133 -0.173 0.319
C -0.500 -0.521 -0.644
C -1.019 0.347 -1.716
C -1.008 1.683 -1.651
C -0.501 2.543 -0.532
O -1.242 3.772 -0.511
C 0.967 2.891 -0.731
C 1.508 3.815 0.349
O 1.077 5.154 0.202
O -0.841 -1.814 -0.894
C -0.412 -2.769 0.027
C -1.374 -3.418 0.781
C -0.978 -4.421 1.659
C 0.365 -4.759 1.774
C 1.317 -4.095 1.006
C 0.932 -3.094 0.124
H -1.425 -0.158 -2.581
H -1.400 2.240 -2.495
H -0.608 2.031 0.424
H -2.126 3.588 -0.190
H 1.523 1.952 -0.718
H 1.106 3.359 -1.708
H 2.595 3.840 0.298
H 1.233 3.422 1.335
H 0.124 5.120 0.077
H -2.413 -3.139 0.674
H -1.720 -4.936 2.252
H 0.670 -5.538 2.458
H 2.362 -4.356 1.093
H 1.658 -2.566 -0.478

58.9 kcal/mol higher:
30
positions
O 0.123 -0.193 0.292
C -0.427 -0.525 -0.581
C -1.091 0.313 -1.796
C -0.981 1.676 -1.637
C -0.522 2.604 -0.527
O -1.313 3.800 -0.502
C 0.982 2.925 -0.712
C 1.491 3.781 0.391
O 1.109 5.258 0.127
O -0.791 -1.803 -0.893
C -0.403 -2.844 -0.016
C -1.410 -3.402 0.795
C -0.983 -4.377 1.667
C 0.423 -4.804 1.717
C 1.320 -4.075 0.985
C 0.884 -3.037 0.119
H -1.441 -0.231 -2.599
H -1.379 2.198 -2.520
H -0.535 2.015 0.375
H -2.118 3.586 -0.173
H 1.521 1.988 -0.710
H 1.146 3.363 -1.789
H 2.609 3.859 0.289
H 1.288 3.415 1.335
H 0.133 5.152 0.025
H -2.484 -3.157 0.658
H -1.752 -4.901 2.201
H 0.653 -5.492 2.518
H 2.379 -4.389 1.112
H 1.586 -2.569 -0.509